Isomers (calculated, isolated molecules, 298.15 K, machine-learned potential, ±1.2 kJ/mol):

C6H10ClNO:

isomer: relative enthalpy (kJ/mol)
- C/N=C(\CCCl)C(C)=O: 0
- C/N=C(/CCCl)C(C)=O: 20

C6H11NO:

- NCC=C=CCCO: 0
- NC=C=CCCCO: 9
- CN(C)C=C=CCO: 55
- CN(C)CC=C=CO: 62